**Computed bonds broken and formed (gas phase, 298.15 K, bond dissociation enthalpies in kJ/mol, from a machine-learned potential, ±2 kJ/mol)**

N#CCC=CC=NCC#N + chlorine, ClCl -> N#CCCl + N#CCN=CC=CCl
Broken: C-C in N#CCC=CC=NCC#N 393, Cl-Cl in chlorine, ClCl 242
Formed: C-Cl in N#CCCl 297, C-Cl in N#CCN=CC=CCl 397
ΔH = 635 - 694 = -59 kJ/mol